Bond lengths and angles, calculated (isolated molecules, atoms numbered as in the SMILES, hydrogens last)

CC(=O)NCC(=O)N(C)CF

bond,length (Å)
C1-C2,1.507
C2=O3,1.221
C2-N4,1.354
N4-C5,1.434
C5-C6,1.518
C6=O7,1.217
C6-N8,1.371
N8-C9,1.457
N8-C10,1.414
C10-F11,1.393

angle,value (degrees)
C1-C2-O3,122.5
C1-C2-N4,115.9
O3-C2-N4,121.6
C2-N4-C5,120.3
N4-C5-C6,108.2
C5-C6-O7,121.2
C5-C6-N8,117.2
O7-C6-N8,121.6
C6-N8-C9,117.4
C6-N8-C10,122.0
C9-N8-C10,118.0
N8-C10-F11,111.3

CC(=O)NCC(=O)N(C)CS

bond,length (Å)
C1-C2,1.508
C2=O3,1.221
C2-N4,1.354
N4-C5,1.434
C5-C6,1.517
C6=O7,1.224
C6-N8,1.359
N8-C9,1.451
N8-C10,1.442
C10-S11,1.821

angle,value (degrees)
C1-C2-O3,122.7
C1-C2-N4,115.6
O3-C2-N4,121.6
C2-N4-C5,120.5
N4-C5-C6,108.2
C5-C6-O7,120.9
C5-C6-N8,117.3
O7-C6-N8,121.8
C6-N8-C9,123.5
C6-N8-C10,116.6
C9-N8-C10,116.7
N8-C10-S11,114.1

CC(=O)NCC(=O)N(C)C[N+](=O)[O-]

bond,length (Å)
C1-C2,1.507
C2=O3,1.220
C2-N4,1.355
N4-C5,1.432
C5-C6,1.511
C6=O7,1.217
C6-N8,1.374
N8-C9,1.456
N8-C10,1.411
C10-N11,1.528
N11=O12,1.217
N11-O13,1.217

angle,value (degrees)
C1-C2-O3,122.6
C1-C2-N4,115.9
O3-C2-N4,121.5
C2-N4-C5,120.2
N4-C5-C6,108.6
C5-C6-O7,121.8
C5-C6-N8,116.4
O7-C6-N8,121.8
C6-N8-C9,122.4
C6-N8-C10,116.2
C9-N8-C10,118.0
N8-C10-N11,112.2
C10-N11-O12,118.3
C10-N11-O13,115.3

CC(=O)NCC(=O)N(C)Cc1ccc(C)cc1

bond,length (Å)
C1-C2,1.508
C2=O3,1.222
C2-N4,1.352
N4-C5,1.434
C5-C6,1.520
C6=O7,1.226
C6-N8,1.353
N8-C9,1.449
N8-C10,1.458
C10-C11,1.507
C11:C12,1.398
C12:C13,1.386
C13:C14,1.398
C14-C15,1.502
C14:C16,1.391
C16:C17,1.394
C17:C11,1.389

angle,value (degrees)
C1-C2-O3,122.3
C1-C2-N4,115.9
O3-C2-N4,121.8
C2-N4-C5,120.6
N4-C5-C6,108.1
C5-C6-O7,120.2
C5-C6-N8,116.9
O7-C6-N8,122.8
C6-N8-C9,124.0
C6-N8-C10,118.9
C9-N8-C10,116.0
N8-C10-C11,112.2
C10-C11-C12,120.0
C10-C11-C17,121.3

CC(=O)NCN(C)C(=O)CC(N)=O

bond,length (Å)
C1-C2,1.507
C2=O3,1.219
C2-N4,1.362
N4-C5,1.439
C5-N6,1.455
N6-C7,1.460
N6-C8,1.349
C8=O9,1.232
C8-C10,1.514
C10-C11,1.524
C11-N12,1.356
C11=O13,1.215

angle,value (degrees)
C1-C2-O3,122.1
C1-C2-N4,115.8
O3-C2-N4,122.1
C2-N4-C5,120.7
N4-C5-N6,113.6
C5-N6-C7,118.9
C5-N6-C8,116.0
C7-N6-C8,124.9
N6-C8-O9,121.6
N6-C8-C10,118.3
O9-C8-C10,120.1
C8-C10-C11,109.9
C10-C11-N12,113.8
C10-C11-O13,122.3

CC(=O)NCN(C)C(=O)CCl

bond,length (Å)
C1-C2,1.506
C2=O3,1.220
C2-N4,1.362
N4-C5,1.438
C5-N6,1.455
N6-C7,1.454
N6-C8,1.350
C8=O9,1.226
C8-C10,1.516
C10-Cl11,1.783

angle,value (degrees)
C1-C2-O3,122.2
C1-C2-N4,115.7
O3-C2-N4,122.0
C2-N4-C5,120.3
N4-C5-N6,113.4
C5-N6-C7,118.1
C5-N6-C8,115.6
C7-N6-C8,126.4
N6-C8-O9,121.7
N6-C8-C10,118.8
O9-C8-C10,119.5
C8-C10-Cl11,111.7